**Calculated geometry (gas phase, Å, at the energy minimum)**

**c1ccc2c(c1)C[C@@H]1SCCC[C@H]21, C12H14S**

Rotational constants (GHz): 1.298, 0.601, 0.501

27
C12H14S
C 2.37 -1.52 -1.95
C 2.49 -1.77 -0.59
C 1.45 -1.44 0.28
C 0.30 -0.86 -0.23
C 0.18 -0.60 -1.59
C 1.21 -0.93 -2.47
C -1.15 0.03 -1.89
C -1.58 0.56 -0.51
S -0.85 2.22 -0.37
C -0.86 2.44 1.42
C -0.12 1.31 2.13
C -0.85 -0.01 1.93
C -0.97 -0.45 0.48
H 3.18 -1.77 -2.62
H 3.39 -2.22 -0.21
H 1.55 -1.64 1.34
H 1.12 -0.73 -3.53
H -1.87 -0.73 -2.22
H -1.11 0.81 -2.65
H -2.66 0.64 -0.40
H -1.88 2.52 1.78
H -0.37 3.40 1.59
H 0.90 1.25 1.74
H -0.06 1.54 3.20
H -1.85 0.07 2.36
H -0.34 -0.80 2.50
H -1.64 -1.32 0.46

**C[Si](C)(C)C[C@@H]([SiH3])CO, C6H18OSi2**

Rotational constants (GHz): 1.645, 0.647, 0.579

27
C6H18OSi2
C 2.99 -0.66 0.23
Si 1.36 -0.09 -0.50
C 1.50 1.68 -1.06
C 0.97 -1.19 -1.96
C 0.07 -0.23 0.86
C -1.26 0.54 0.70
Si -2.32 -0.06 -0.74
C -2.08 0.47 1.98
O -2.55 -0.87 2.11
H 3.29 -0.03 1.07
H 2.92 -1.68 0.59
H 3.79 -0.62 -0.52
H 2.29 1.81 -1.79
H 1.72 2.35 -0.22
H 0.57 2.02 -1.52
H 0.82 -2.22 -1.65
H 1.79 -1.17 -2.67
H 0.07 -0.87 -2.49
H -0.14 -1.29 1.04
H 0.56 0.12 1.78
H -1.04 1.59 0.52
H -3.71 0.38 -0.54
H -1.83 0.55 -2.00
H -2.26 -1.52 -0.90
H -1.47 0.75 2.84
H -2.93 1.16 1.92
H -3.12 -0.92 2.88